Isomers of C6H5N3O3S2 (calculated, gas phase, 298.15 K, from a machine-learned potential, ±0.03 eV):

isomer: ΔH relative to the lowest isomer listed (eV)
O=S(=O)(Nc1ccoc1)c1cnsn1: 0.000
CS(=O)(=O)c1c(C#N)nsc1/C=N\O: 1.039